Bond dissociation enthalpies of O=C(O)C=CC(O)OC(F)(F)F, computed (gas phase, 298.15 K, ±2 kJ/mol)

| bond | radicals formed | bond dissociation enthalpy (kJ/mol) |
| --- | --- | --- |
| C-F | O=C(O)C=CC(O)O[C](F)F + [F] | 535.4 |
| C-H | O=C(O)[C]=CC(O)OC(F)(F)F + [H] | 470.0 |
| O-H | [O]C(=O)C=CC(O)OC(F)(F)F + [H] | 461.6 |
| C-H | O=C(O)C=[C]C(O)OC(F)(F)F + [H] | 461.0 |
| C-O | O=[C]C=CC(O)OC(F)(F)F + [OH] | 457.7 |
| O-H | [O]C(C=CC(=O)O)OC(F)(F)F + [H] | 452.8 |
| C-C | O=[C]O + [CH]=CC(O)OC(F)(F)F | 437.8 |
| C-O | [O]C(O)C=CC(=O)O + F[C](F)F | 430.3 |
| C-C | [CH]=CC(=O)O + O[CH]OC(F)(F)F | 423.8 |
| C-H | O=C(O)C=C[C](O)OC(F)(F)F + [H] | 344.2 |
| C-O | O=C(O)C=C[CH]OC(F)(F)F + [OH] | 342.0 |
| C-O | O=C(O)C=C[CH]O + [O]C(F)(F)F | 308.1 |